**Bond dissociation enthalpy by substituent, calculated (isolated molecules, 298.15 K, ±0.5 kcal/mol)**

| substituent | molecule | product | bond dissociation enthalpy (kcal/mol) |
| --- | --- | --- | --- |
| 4-methylphenyl | Cc1ccc(N2CCN=N2)cc1 | Cc1ccc(N2[CH]CN=N2)cc1 + [H] | 89.5 |
| tert-butyl | CC(C)(C)N1CCN=N1 | CC(C)(C)N1[CH]CN=N1 + [H] | 89.6 |
| 2-oxopropyl | CC(=O)CN1CCN=N1 | CC(=O)CN1[CH]CN=N1 + [H] | 89.8 |
| 2-hydroxyethyl | OCCN1CCN=N1 | OCCN1[CH]CN=N1 + [H] | 89.9 |
| 2-thienyl | c1csc(N2CCN=N2)c1 | [CH]1CN=NN1c1cccs1 + [H] | 90.2 |
| allyl | C=CCN1CCN=N1 | C=CCN1[CH]CN=N1 + [H] | 90.2 |
| 4-nitrophenyl | O=[N+]([O-])c1ccc(N2CCN=N2)cc1 | O=[N+]([O-])c1ccc(N2[CH]CN=N2)cc1 + [H] | 90.3 |
| 2-furyl | c1coc(N2CCN=N2)c1 | [CH]1CN=NN1c1ccco1 + [H] | 90.4 |
| carbamoyl | NC(=O)N1CCN=N1 | NC(=O)N1[CH]CN=N1 + [H] | 92.0 |
| chloromethyl | ClCN1CCN=N1 | ClCN1[CH]CN=N1 + [H] | 92.9 |
| acetoxy | CC(=O)ON1CCN=N1 | CC(=O)ON1[CH]CN=N1 + [H] | 95.3 |
| phenoxy | c1ccc(ON2CCN=N2)cc1 | [CH]1CN=NN1Oc1ccccc1 + [H] | 95.9 |

| substituent | molecule | product | bond dissociation enthalpy (kcal/mol) |
| --- | --- | --- | --- |
| phenyl | O=[N+]([O-])c1cc(-c2ccccc2)on1 | O=[N+]([O-])c1[c]c(-c2ccccc2)on1 + [H] | 123.4 |
| tert-butyl | CC(C)(C)c1cc([N+](=O)[O-])no1 | CC(C)(C)c1[c]c([N+](=O)[O-])no1 + [H] | 123.4 |
| isopropyl | CC(C)c1cc([N+](=O)[O-])no1 | CC(C)c1[c]c([N+](=O)[O-])no1 + [H] | 123.5 |
| ethyl | CCc1cc([N+](=O)[O-])no1 | CCc1[c]c([N+](=O)[O-])no1 + [H] | 123.6 |
| vinyl | C=Cc1cc([N+](=O)[O-])no1 | C=Cc1[c]c([N+](=O)[O-])no1 + [H] | 123.7 |
| methoxy | COc1cc([N+](=O)[O-])no1 | COc1[c]c([N+](=O)[O-])no1 + [H] | 124.1 |
| hydroxymethyl | O=[N+]([O-])c1cc(CO)on1 | O=[N+]([O-])c1[c]c(CO)on1 + [H] | 124.3 |
| bromo | O=[N+]([O-])c1cc(Br)on1 | O=[N+]([O-])c1[c]c(Br)on1 + [H] | 124.7 |
| acetyl | CC(=O)c1cc([N+](=O)[O-])no1 | CC(=O)c1[c]c([N+](=O)[O-])no1 + [H] | 124.9 |
| trifluoromethyl | O=[N+]([O-])c1cc(C(F)(F)F)on1 | O=[N+]([O-])c1[c]c(C(F)(F)F)on1 + [H] | 125.1 |
| carbamoyl | NC(=O)c1cc([N+](=O)[O-])no1 | NC(=O)c1[c]c([N+](=O)[O-])no1 + [H] | 125.2 |
| nitro | O=[N+]([O-])c1cc([N+](=O)[O-])on1 | O=[N+]([O-])c1[c]c([N+](=O)[O-])on1 + [H] | 125.8 |